## Calculated reaction enthalpies from bond strengths (gas phase, 298.15 K, bond dissociation enthalpies in kJ/mol, machine-learned potential, ±2 kJ/mol)

CCC=CC(C)(C)C + N -> CCN + C=CC(C)(C)C: ΔH 46.8 kJ/mol
  broken: C-C in CCC=CC(C)(C)C 417.0, N-H in N 448.6
  formed: C-N in CCN 356.1, C-H in C=CC(C)(C)C 462.7

NC(=O)c1ccccc1 + Cl -> NC(=O)c1cccc(Cl)c1 + [H][H]: ΔH 63.4 kJ/mol
  broken: C-H in NC(=O)c1ccccc1 472.2, Cl-H in Cl 431.1
  formed: C-Cl in NC(=O)c1cccc(Cl)c1 404.5, H-H in [H][H] 435.4

CN=C(CC=O)OC + [H][H] -> C=O + CN=C(C)OC: ΔH -16.8 kJ/mol
  broken: C-C in CN=C(CC=O)OC 315.3, H-H in [H][H] 435.4
  formed: C-H in C=O 368.5, C-H in CN=C(C)OC 399.0

C=CCOC=CCO + [H][H] -> 2 C=CCO: ΔH -47.7 kJ/mol
  broken: C-O in C=CCOC=CCO 424.0, H-H in [H][H] 435.4
  formed: C-H in C=CCO 465.1, O-H in C=CCO 442.0